**Electron affinities of radicals (calculated, gas phase, 298.15 K, from a machine-learned potential, ±0.6 kcal/mol)**

radical: anion, electron affinity (kcal/mol)
[NH]C1CCC2CCCOC12: [NH-]C1CCC2CCCOC12, 19.1
N[C](S)C(=O)NCc1ccccc1: N[C-](S)C(=O)NCc1ccccc1, 29.1
C#CC1CCCC([S])O1: C#CC1CCCC([S-])O1, 53.0
CC(C[CH]C(=O)c1cnsn1)C1CCC1: CC(C[CH-]C(=O)c1cnsn1)C1CCC1, 53.8
NC([S])C(=O)NCc1ccccc1: NC([S-])C(=O)NCc1ccccc1, 64.3
NC(S)C(=O)[N]Cc1ccccc1: NC(S)C(=O)[N-]Cc1ccccc1, 75.7
[C]#CC1CCCC(S)O1: [C-]#CC1CCCC(S)O1, 77.8
COC(=O)c1cc(C=O)cc(C([NH])=O)c1: COC(=O)c1cc(C=O)cc(C([NH-])=O)c1, 81.2
CCc1cc2c(C#N)c(C([NH])=O)ccc2cc1C(=O)O: CCc1cc2c(C#N)c(C([NH-])=O)ccc2cc1C(=O)O, 83.5
CCc1cc2c(C#N)c(C(N)=O)ccc2cc1C([O])=O: CCc1cc2c(C#N)c(C(N)=O)ccc2cc1C(=O)[O-], 94.3